Vibrations of FC(F)(F)c1[nH]nc2cnccc12, C7H4F3N3 (computed, gas phase, harmonic)

Frequencies (harmonic, cm-1): 13, 94, 120, 217, 227, 307, 361, 410, 435, 475, 553, 554, 611, 618, 644, 675, 715, 759, 793, 799, 820, 924, 942, 985, 1016, 1049, 1178, 1195, 1196, 1211, 1231, 1290, 1305, 1368, 1408, 1446, 1478, 1512, 1561, 1588, 1675, 3178, 3194, 3214, 3643
Zero-point energy: 293 kJ/mol
Entropy at 298.15 K (vibrations below 60 cm^-1 counted as 60): 406.6 J/(mol K)
Rotational constants (GHz): 1.726, 0.580, 0.469